# Calculated electron affinities of radicals (gas phase, 298.15 K, ±1.9 kJ/mol)

| radical | anion | electron affinity (kJ/mol) |
| --- | --- | --- |
| [NH]c1cnc(S)cn1 | [NH-]c1cnc(S)cn1 | 232 |
| Nc1cnc([S])cn1 | Nc1cnc([S-])cn1 | 237 |
| [O]C(=O)c1cnccn1 | O=C([O-])c1cnccn1 | 369 |